## Computed heats of reaction (gas phase, 298.15 K, from a machine-learned potential, ±3 kJ/mol)

reaction: type; heat of reaction (kJ/mol)
- CC(=O)C=C(O)NC(C)=O + hydrogen cyanide, C#N → CC(=O)NC(O)=CC(C)(O)C#N: addition of hydrogen cyanide to the carbonyl group; 15.5
- CC(=O)C=C(O)NC(C)=O + hydrogen bromide, Br → CC(=O)NC(O)C(Br)C(C)=O: addition of hydrogen bromide to the C=C bond; 13.1
- C=C(C)CC(CN)OC(C)=O + bromine, BrBr → CC(=O)OC(CN)CC(C)(Br)CBr: addition of bromine to the C=C bond; -117.2
- C=C(C)CC(CN)OC(C)=O + chlorine, ClCl → C=C(C)CC(OC(C)=O)C(N)Cl + hydrogen chloride, Cl: chlorination of a saturated carbon; -136.6
- N#CCC=Cc1cccc(CO)c1 + 1,3-butadiene, C=CC=C → N#CCC1CC=CCC1c1cccc(CO)c1: Diels-Alder reaction with 1,3-butadiene; -166.2
- N#CCC=Cc1cccc(CO)c1 + bromine, BrBr → N#CCC(Br)C(Br)c1cccc(CO)c1: addition of bromine to the C=C bond; -105.2
- NCc1cc2cccc(O)c2[nH]1 + chlorine, ClCl → NC(Cl)c1cc2cccc(O)c2[nH]1 + hydrogen chloride, Cl: chlorination of a saturated carbon; -141.5
- NCc1cc2cccc(O)c2[nH]1 + chlorine, ClCl → NCc1[nH]c2c(O)cccc2c1Cl + hydrogen chloride, Cl: chlorination of the aromatic ring; -118.4
- CC(=O)NCC(=O)Nc1cccc(C(C)(C)C)c1 + water, O → CC(=O)NCC(=O)O + CC(C)(C)c1cccc(N)c1: hydrolysis of the C(=O)-N bond; 21.7
- CC(=O)NCC(=O)Nc1cccc(C(C)(C)C)c1 + chlorine, ClCl → CC(=O)NCC(=O)Nc1ccc(Cl)c(C(C)(C)C)c1 + hydrogen chloride, Cl: chlorination of the aromatic ring; -108.7
- Nc1ccc([N+](=O)[O-])s1 + chlorine, ClCl → Nc1sc([N+](=O)[O-])cc1Cl + hydrogen chloride, Cl: chlorination of the aromatic ring; -116.8
- Nc1ccc([N+](=O)[O-])s1 + chlorine, ClCl → Nc1cc(Cl)c([N+](=O)[O-])s1 + hydrogen chloride, Cl: chlorination of the aromatic ring; -100.3